Distorted molecules: computed positions (Å), relaxed positions (Å), forces (eV/Å, ±0.009) and work on the way back, half of force times distance (eV); atoms in the order of the SMILES, hydrogens last

C=C/C=C(\C(=O)[S@](C)=O)c1ccc(C)cc1

atom,x (Å),y (Å),z (Å),x0 (Å),y0 (Å),z0 (Å),Fx (eV/Å),Fy (eV/Å),Fz (eV/Å),work (eV)
C1,-2.863,3.199,-1.709,-2.874,3.208,-1.687,-1.055,-0.520,0.395,0.008
C2,-1.660,2.802,-1.301,-1.665,2.784,-1.295,-1.446,-2.013,0.970,0.025
C3,-1.463,1.565,-0.546,-1.493,1.543,-0.566,-1.079,-0.136,-0.374,0.021
C4,-0.318,1.005,-0.119,-0.325,1.009,-0.147,-0.270,-0.152,-0.284,0.005
C5,0.923,1.709,-0.442,0.955,1.708,-0.416,1.258,1.581,1.003,0.032
O6,1.182,2.882,-0.180,1.220,2.857,-0.177,-0.379,-1.538,-0.607,0.011
S7,2.265,0.620,-1.175,2.262,0.610,-1.193,-0.771,-0.469,-1.284,0.015
C8,2.760,1.845,-2.422,2.745,1.861,-2.392,-0.999,1.774,1.627,0.046
O9,1.558,-0.455,-1.954,1.580,-0.475,-1.934,0.524,0.424,0.678,0.008
C10,-0.250,-0.311,0.567,-0.234,-0.288,0.545,-0.176,1.724,-1.166,0.031
C11,0.665,-0.460,1.560,0.692,-0.465,1.575,0.564,-0.825,0.976,0.017
C12,0.758,-1.669,2.229,0.781,-1.678,2.248,0.936,-1.522,1.707,0.034
C13,-0.071,-2.779,1.925,-0.047,-2.745,1.912,0.488,2.172,-0.787,0.048
C14,0.078,-4.086,2.636,0.073,-4.068,2.613,-1.529,-0.687,-2.140,0.022
C15,-0.977,-2.540,0.847,-0.972,-2.564,0.881,0.128,-3.073,1.887,0.069
C16,-1.070,-1.359,0.205,-1.062,-1.360,0.203,-0.067,0.436,-0.565,0.000
H17,-3.778,2.631,-1.454,-3.765,2.636,-1.465,0.691,0.322,-0.228,0.007
H18,-2.997,4.108,-2.253,-2.995,4.133,-2.232,-0.018,0.336,-0.244,0.002
H19,-0.829,3.351,-1.496,-0.788,3.377,-1.514,2.236,1.669,-0.656,0.073
H20,-2.374,0.982,-0.397,-2.398,0.984,-0.356,0.108,0.147,0.152,0.002
H21,3.005,2.794,-1.843,3.034,2.764,-1.862,-0.080,-1.187,-0.890,0.025
H22,3.571,1.459,-2.979,3.585,1.448,-2.944,0.852,-0.369,-0.371,0.002
H23,1.896,2.036,-3.070,1.905,2.042,-3.060,0.190,-0.165,0.158,0.001
H24,1.323,0.325,1.866,1.334,0.356,1.869,0.197,0.503,-0.003,0.009
H25,1.541,-1.775,3.062,1.500,-1.792,3.048,-1.283,0.148,-1.307,0.034
H26,-0.927,-4.580,2.676,-0.888,-4.577,2.661,0.961,0.207,0.095,0.018
H27,0.769,-4.737,2.081,0.768,-4.723,2.083,-0.283,0.086,0.147,0.001
H28,0.456,-3.961,3.596,0.447,-3.942,3.627,0.574,0.249,1.738,0.027
H29,-1.604,-3.413,0.592,-1.618,-3.385,0.598,0.187,0.702,-0.188,0.008
H30,-1.710,-1.273,-0.641,-1.755,-1.256,-0.622,-0.459,0.174,-0.436,0.008

Sum of the work: 0.609 eV. Energy above the relaxed shape: 0.604 eV

C#C/C=C\[N+](=O)[O-]

atom,x (Å),y (Å),z (Å),x0 (Å),y0 (Å),z0 (Å),Fx (eV/Å),Fy (eV/Å),Fz (eV/Å),work (eV)
C1,-0.828,1.018,2.109,-0.855,1.032,2.094,0.506,-0.087,-1.349,0.003
C2,-0.280,0.880,1.034,-0.260,0.873,1.056,-0.549,0.029,1.414,0.010
C3,0.487,0.832,-0.134,0.495,0.827,-0.142,0.670,0.523,-0.433,0.003
C4,0.574,-0.151,-1.026,0.588,-0.166,-1.032,0.382,-0.942,-1.473,0.014
N5,-0.122,-1.455,-0.915,-0.108,-1.432,-0.914,0.463,0.547,-0.018,0.010
O6,0.115,-2.249,-1.829,0.110,-2.234,-1.816,-0.289,0.327,0.526,0.007
O7,-0.825,-1.654,0.066,-0.843,-1.621,0.040,0.105,-0.122,-0.427,0.003
H8,-1.398,1.108,2.980,-1.396,1.126,3.002,-0.317,0.047,0.649,0.007
H9,1.121,1.710,-0.322,1.076,1.712,-0.369,-0.370,-0.389,-0.049,0.009
H10,1.179,-0.125,-1.964,1.193,-0.118,-1.920,-0.601,0.067,1.160,0.022

Sum of the work: 0.086 eV. Energy above the relaxed shape: 0.087 eV

C=C[C@H]([SiH3])C=O

atom,x (Å),y (Å),z (Å),x0 (Å),y0 (Å),z0 (Å),Fx (eV/Å),Fy (eV/Å),Fz (eV/Å),work (eV)
C1,-0.312,-1.917,-0.657,-0.230,-2.060,-0.797,1.718,-8.280,-6.618,1.126
C2,0.481,-1.002,-0.411,0.481,-1.002,-0.411,2.769,5.505,2.483,0.000
C3,-0.016,0.042,0.538,-0.016,0.042,0.538,0.430,0.925,0.384,0.000
Si4,-0.803,1.444,-0.474,-0.803,1.444,-0.474,0.036,0.039,0.093,0.000
C5,1.052,0.634,1.405,1.052,0.634,1.405,-0.200,0.075,0.054,0.000
O6,2.234,0.601,1.159,2.234,0.601,1.159,0.073,-0.032,-0.057,0.000
H7,0.174,-2.776,-1.497,0.174,-2.776,-1.497,-1.501,2.276,2.327,0.000
H8,-1.229,-2.241,-0.422,-1.229,-2.241,-0.422,-3.218,-0.198,1.476,0.000
H9,1.479,-0.841,-0.797,1.479,-0.841,-0.797,-0.151,-0.300,-0.132,0.000
H10,-0.816,-0.337,1.180,-0.816,-0.337,1.180,0.037,-0.005,-0.008,0.000
H11,0.164,1.894,-1.490,0.164,1.894,-1.490,-0.005,-0.006,-0.007,0.000
H12,-2.018,0.913,-1.115,-2.018,0.913,-1.115,-0.004,-0.007,-0.007,0.000
H13,-1.157,2.572,0.413,-1.157,2.572,0.413,-0.008,0.006,-0.023,0.000
H14,0.684,1.160,2.304,0.684,1.160,2.304,0.023,0.002,0.036,0.000

Sum of the work: 1.126 eV. Energy above the relaxed shape: 1.278 eV